Conformers, computed (isolated molecules, atoms numbered as in the SMILES, hydrogens last, from a machine-learned potential, ±0.004 eV)

CC(C)NN[C@@H]1C[C@@H](Br)CC[C@@H](C(=O)Cc2cscn2)N1:

conformer	shape	energy above the lowest (eV)
1	C1-C2-N4-N5 -59°; C2-N4-N5-C6 -149°; N4-N5-C6-C7 73°; C11-C12-C13-O14 20°; C12-C13-C15-C16 -92°; hydrogen bond N4-H···N20 2.22 Å	0.000
2	C1-C2-N4-N5 72°; C2-N4-N5-C6 168°; N4-N5-C6-C7 177°; C11-C12-C13-O14 35°; C12-C13-C15-C16 74°	0.237
3	C1-C2-N4-N5 173°; C2-N4-N5-C6 -91°; N4-N5-C6-C7 -66°; C11-C12-C13-O14 62°; C12-C13-C15-C16 -52°	0.244
4	C1-C2-N4-N5 167°; C2-N4-N5-C6 -107°; N4-N5-C6-C7 -166°; C11-C12-C13-O14 90°; C12-C13-C15-C16 157°	0.252
5	C1-C2-N4-N5 72°; C2-N4-N5-C6 -164°; N4-N5-C6-C7 -177°; C11-C12-C13-O14 123°; C12-C13-C15-C16 99°	0.278

CC(C)NN[C@@H]1C[C@@H](Br)CC[C@H](C(=O)Cc2cscn2)N1:

conformer	shape	energy above the lowest (eV)
1	C1-C2-N4-N5 76°; C2-N4-N5-C6 -131°; N4-N5-C6-C7 -179°; C11-C12-C13-O14 -128°; C12-C13-C15-C16 57°; hydrogen bond N21-H···O14 2.14 Å	0.000
2	C1-C2-N4-N5 73°; C2-N4-N5-C6 90°; N4-N5-C6-C7 176°; C11-C12-C13-O14 71°; C12-C13-C15-C16 72°; hydrogen bond N4-H···N21 2.27 Å; hydrogen bond N21-H···N20 2.17 Å	0.023
3	C1-C2-N4-N5 68°; C2-N4-N5-C6 -103°; N4-N5-C6-C7 -72°; C11-C12-C13-O14 -109°; C12-C13-C15-C16 134°; hydrogen bond N21-H···O14 2.13 Å	0.045
4	C1-C2-N4-N5 -65°; C2-N4-N5-C6 -110°; N4-N5-C6-C7 177°; C11-C12-C13-O14 -131°; C12-C13-C15-C16 156°; hydrogen bond N21-H···O14 2.12 Å	0.059
5	C1-C2-N4-N5 -175°; C2-N4-N5-C6 87°; N4-N5-C6-C7 -174°; C11-C12-C13-O14 -6°; C12-C13-C15-C16 107°	0.163

CC(C)NN[C@@H]1C[C@H](Br)CC[C@@H](C(=O)Cc2cscn2)N1:

conformer	shape	energy above the lowest (eV)
1	C1-C2-N4-N5 61°; C2-N4-N5-C6 48°; N4-N5-C6-C7 -163°; C11-C12-C13-O14 -5°; C12-C13-C15-C16 62°; hydrogen bond N4-H···N20 2.19 Å	0.000
2	C1-C2-N4-N5 168°; C2-N4-N5-C6 144°; N4-N5-C6-C7 173°; C11-C12-C13-O14 -136°; C12-C13-C15-C16 161°	0.021
3	C1-C2-N4-N5 -69°; C2-N4-N5-C6 152°; N4-N5-C6-C7 -178°; C11-C12-C13-O14 154°; C12-C13-C15-C16 75°; hydrogen bond N21-H···O14 2.19 Å	0.022
4	C1-C2-N4-N5 58°; C2-N4-N5-C6 153°; N4-N5-C6-C7 -61°; C11-C12-C13-O14 127°; C12-C13-C15-C16 -172°; hydrogen bond N21-H···O14 2.09 Å	0.045
5	C1-C2-N4-N5 -64°; C2-N4-N5-C6 -91°; N4-N5-C6-C7 -63°; C11-C12-C13-O14 129°; C12-C13-C15-C16 -172°; hydrogen bond N21-H···O14 2.09 Å	0.046